## Geometry, calculated (isolated molecules, Å, at the energy minimum)

21
C6H12N2O
H -0.7478 2.5550 -0.4213
N 1.4054 -1.9925 -1.5282
C -0.5379 1.9982 0.4904
H -2.1103 0.5265 0.0778
H 0.2075 -1.9244 1.4465
H 2.6404 -0.6508 -0.7875
H -0.1162 0.2037 2.3530
H 1.0526 1.1434 -1.6629
C -0.4000 0.0184 1.3163
H -0.7691 -1.6352 0.1788
C 1.6173 -0.8050 -1.1123
C -1.5702 0.9369 0.9311
H 0.0686 -3.0879 -2.2186
C 0.5253 0.8795 0.3904
H 1.5121 1.1139 0.7943
H -0.3059 0.0544 -1.4355
H -2.2855 1.1960 1.7075
H -0.3115 2.6996 1.2910
C 0.6622 0.3415 -1.0299
N -0.6030 -1.3983 1.1492
O 0.0660 -2.1726 -1.9303
SMILES: N[C@@H]1CC[C@@H]1C/C=N\O

22
C7H12OS2
S 0.6269 -1.3908 -1.5256
C -1.7679 2.7520 -1.8923
C 0.6602 -0.8608 2.2029
H 2.9732 -1.4469 -1.7519
H -2.6910 2.1951 -2.0251
H -1.0897 0.4972 2.2709
H -0.5004 -2.2561 0.9533
H 2.4192 0.1481 -1.1620
H -1.7925 3.3100 -0.9589
C -0.8024 -0.5419 2.3171
C -0.2873 -1.2033 1.0732
O 0.4862 -2.8303 -1.1999
H 2.4855 -1.2585 -0.0427
H -1.4049 -1.1464 2.9767
H 1.3318 -0.0304 2.0407
C 2.3068 -0.9310 -1.0644
C -0.6495 0.7544 -0.4581
H 1.0588 -1.6744 2.7891
S -0.3441 1.6476 -1.9268
C -0.1866 -0.4779 -0.2094
H -1.6436 3.4476 -2.7180
H -1.1887 1.2966 0.3112
SMILES: CS/C=C(/C1CC1)[S@@](C)=O

23
C6H13BO3
O -0.6541 3.9032 2.5719
O 0.5691 1.9281 2.9845
H -0.2770 -1.8651 0.3925
H -1.8603 -0.0771 -0.3458
H 2.1320 -1.4141 -0.0603
C 1.1238 -2.5749 -1.7336
C 1.4135 -1.3266 -0.8712
C -0.3601 -2.1456 -1.7679
C -0.0881 -1.2863 -0.5132
H 0.7196 1.0698 2.5749
B -0.2854 2.6457 2.2114
O -0.2959 0.7246 0.7305
H -1.9592 1.9515 0.9281
H 1.6785 -0.4696 -1.4919
H 1.6468 -2.6754 -2.6814
C -0.7717 0.0472 -0.4144
C -0.8649 2.0191 0.8822
H -1.1239 -2.9171 -1.7049
H -0.5635 -1.5112 -2.6317
H -0.6287 2.6449 0.0129
H 1.2533 -3.4894 -1.1571
H -0.2435 4.1732 3.3958
H -0.5602 0.6449 -1.3112
SMILES: OB(O)COCC1CCC1